## Calculated enthalpies of homolysis (gas phase, 298.15 K, ±3 kJ/mol)

### C=CCNC(=O)c1cccc(C(=O)OC)c1

bond	radicals formed	enthalpy of homolysis (kJ/mol)
C-H	C=C[CH]NC(=O)c1cccc(C(=O)OC)c1 + [H] (hydrogen atom)	332.4
C-N	[CH2]C=C (allyl radical) + COC(=O)c1cccc(C([NH])=O)c1	335.3
C-O	C=CCNC(=O)c1cccc(C([O])=O)c1 + [CH3] (methyl radical)	368.9
C-C	[CH]=C (vinyl radical) + [CH2]NC(=O)c1cccc(C(=O)OC)c1	390.1
C-N	C=CC[NH] + COC(=O)c1cccc([C]=O)c1	406.7
C-H	[CH2]OC(=O)c1cccc(C(=O)NCC=C)c1 + [H] (hydrogen atom)	415.8
C-O	C=CCNC(=O)c1cccc([C]=O)c1 + C[O] (methoxy radical)	422.8
C-C	C=CCN[C]=O + COC(=O)c1c[c]ccc1	424.9
N-H	C=CC[N]C(=O)c1cccc(C(=O)OC)c1 + [H] (hydrogen atom)	447.1
C-C	C=CCNC(=O)c1c[c]ccc1 + CO[C]=O	452.2
C-H	C=[C]CNC(=O)c1cccc(C(=O)OC)c1 + [H] (hydrogen atom)	456.5
C-H	[CH]=CCNC(=O)c1cccc(C(=O)OC)c1 + [H] (hydrogen atom)	464.4
C-H	C=CCNC(=O)c1[c]ccc(C(=O)OC)c1 + [H] (hydrogen atom)	466.6
C-H	C=CCNC(=O)c1[c]c(C(=O)OC)ccc1 + [H] (hydrogen atom)	467.9
C-H	C=CCNC(=O)c1c[c]cc(C(=O)OC)c1 + [H] (hydrogen atom)	473.1
C-H	C=CCNC(=O)c1cc[c]c(C(=O)OC)c1 + [H] (hydrogen atom)	476.7

### C=CCNC(=O)c1cccc(C(C)(C)C)c1

bond	radicals formed	enthalpy of homolysis (kJ/mol)
C-C	C=CCNC(=O)c1cccc([C](C)C)c1 + [CH3] (methyl radical)	318.5
C-H	C=C[CH]NC(=O)c1cccc(C(C)(C)C)c1 + [H] (hydrogen atom)	330.4
C-N	[CH2]C=C (allyl radical) + CC(C)(C)c1cccc(C([NH])=O)c1	332.4
C-C	[CH]=C (vinyl radical) + [CH2]NC(=O)c1cccc(C(C)(C)C)c1	390.5
C-N	C=CC[NH] + CC(C)(C)c1cccc([C]=O)c1	403.6
C-C	C=CCNC(=O)c1c[c]ccc1 + C[C](C)C (tert-butyl radical)	413.7
C-C	C=CCN[C]=O + CC(C)(C)c1c[c]ccc1	423.9
C-H	[CH2]C(C)(C)c1cccc(C(=O)NCC=C)c1 + [H] (hydrogen atom)	429.2
N-H	C=CC[N]C(=O)c1cccc(C(C)(C)C)c1 + [H] (hydrogen atom)	444.2
C-H	C=[C]CNC(=O)c1cccc(C(C)(C)C)c1 + [H] (hydrogen atom)	456.3
C-H	C=CCNC(=O)c1[c]c(C(C)(C)C)ccc1 + [H] (hydrogen atom)	458.2
C-H	[CH]=CCNC(=O)c1cccc(C(C)(C)C)c1 + [H] (hydrogen atom)	464.3
C-H	C=CCNC(=O)c1[c]ccc(C(C)(C)C)c1 + [H] (hydrogen atom)	464.4
C-H	C=CCNC(=O)c1cc[c]c(C(C)(C)C)c1 + [H] (hydrogen atom)	466.6
C-H	C=CCNC(=O)c1c[c]cc(C(C)(C)C)c1 + [H] (hydrogen atom)	470.6